## Calculated conformers (isolated molecules, atoms numbered as in the SMILES, hydrogens last, from a machine-learned potential, ±0.1 kcal/mol)

### C=CCC[C@H](Br)N=O

| conformer | shape | energy above the lowest (kcal/mol) |
| --- | --- | --- |
| 1 | C1-C2-C3-C4 116°; C2-C3-C4-C5 -61°; C3-C4-C5-Br6 -66°; C4-C5-N7-O8 -122° | 0.00 |
| 2 | C1-C2-C3-C4 -117°; C2-C3-C4-C5 66°; C3-C4-C5-Br6 -177°; C4-C5-N7-O8 -128° | 0.21 |
| 3 | C1-C2-C3-C4 117°; C2-C3-C4-C5 180°; C3-C4-C5-Br6 -67°; C4-C5-N7-O8 -123° | 0.63 |
| 4 | C1-C2-C3-C4 119°; C2-C3-C4-C5 176°; C3-C4-C5-Br6 -178°; C4-C5-N7-O8 -127° | 0.66 |
| 5 | C1-C2-C3-C4 -119°; C2-C3-C4-C5 -177°; C3-C4-C5-Br6 -67°; C4-C5-N7-O8 -123° | 0.72 |

### C=CCC[C@H](C#N)N=O

| conformer | shape | energy above the lowest (kcal/mol) |
| --- | --- | --- |
| 1 | C1-C2-C3-C4 115°; C2-C3-C4-C5 -61°; C3-C4-C5-C6 -59°; C4-C5-N8-O9 -8° | 0.00 |
| 2 | C1-C2-C3-C4 -117°; C2-C3-C4-C5 -178°; C3-C4-C5-C6 -61°; C4-C5-N8-O9 -95° | 0.41 |
| 3 | C1-C2-C3-C4 -109°; C2-C3-C4-C5 -58°; C3-C4-C5-C6 -56°; C4-C5-N8-O9 -96° | 0.62 |
| 4 | C1-C2-C3-C4 0°; C2-C3-C4-C5 -179°; C3-C4-C5-C6 -61°; C4-C5-N8-O9 -97° | 0.63 |
| 5 | C1-C2-C3-C4 -117°; C2-C3-C4-C5 179°; C3-C4-C5-C6 -175°; C4-C5-N8-O9 -111° | 0.82 |

### C=CCC[C@H](CC#N)N=O

| conformer | shape | energy above the lowest (kcal/mol) |
| --- | --- | --- |
| 1 | C1-C2-C3-C4 -117°; C2-C3-C4-C5 66°; C3-C4-C5-C6 -172°; C4-C5-C6-C7 63°; C4-C5-N9-O10 -106° | 0.00 |
| 2 | C1-C2-C3-C4 -117°; C2-C3-C4-C5 -178°; C3-C4-C5-C6 -175°; C4-C5-C6-C7 64°; C4-C5-N9-O10 -113° | 0.58 |
| 3 | C1-C2-C3-C4 0°; C2-C3-C4-C5 180°; C3-C4-C5-C6 -175°; C4-C5-C6-C7 63°; C4-C5-N9-O10 -113° | 0.72 |
| 4 | C1-C2-C3-C4 -114°; C2-C3-C4-C5 68°; C3-C4-C5-C6 -167°; C4-C5-C6-C7 -50°; C4-C5-N9-O10 -101° | 0.96 |
| 5 | C1-C2-C3-C4 117°; C2-C3-C4-C5 175°; C3-C4-C5-C6 -177°; C4-C5-C6-C7 176°; C4-C5-N9-O10 -111° | 1.20 |